Reaction enthalpies from bond strengths, calculated (gas phase, 298.15 K, bond dissociation enthalpies in kcal/mol, ±0.6 kcal/mol)

CC(C)COC(=O)c1cccc(CO)c1 + bromine, BrBr -> OCBr + CC(C)COC(=O)c1cccc(Br)c1; broken C-C in CC(C)COC(=O)c1cccc(CO)c1 99.4, Br-Br in bromine, BrBr 46.0; formed C-Br in OCBr 68.7, C-Br in CC(C)COC(=O)c1cccc(Br)c1 81.9; ΔH 145.4 - 150.6 = -5.2 kcal/mol